## Computed geometry (isolated molecules, Å, at the energy minimum)

14
C4H6O4
O 0.097 1.616 -0.994
H 2.302 -1.766 0.021
H 1.339 -2.183 1.430
H -2.430 0.479 0.267
C 1.241 -0.140 0.868
O 1.518 0.918 1.333
H -2.133 -0.538 -1.143
O -2.531 1.430 -1.567
C -0.499 0.679 -0.554
O 0.072 -0.359 0.132
H -1.847 2.094 -1.714
C -1.976 0.459 -0.729
C 1.992 -1.423 1.007
H 2.856 -1.269 1.642

Structure: CC(=O)OC(=O)CO

30
C11H16F2Si
C 2.473 -1.252 -0.727
H 0.866 1.134 -3.523
H 2.584 -1.262 0.358
H -1.945 -2.512 1.626
C -0.896 1.528 -0.759
H -3.568 0.733 1.166
H -0.565 2.310 -1.431
C -0.543 -0.557 0.367
C 1.411 0.258 -3.168
C -2.144 1.641 -0.161
H -3.349 -1.515 2.011
H 2.127 2.723 -1.146
C -2.262 -1.518 1.939
C -1.795 -0.461 0.976
H -1.919 -0.297 3.721
C 2.625 1.803 -0.835
H 1.919 -2.146 -1.017
H 2.766 1.851 0.245
H -2.771 2.497 -0.368
H 3.609 1.782 -1.306
F -2.262 -2.201 4.187
H 3.470 -1.325 -1.164
C -1.721 -1.294 3.329
C -2.592 0.648 0.705
Si 1.622 0.302 -1.312
H 2.379 0.241 -3.671
H 0.854 -0.627 -3.477
H 0.072 -1.421 0.591
F -0.375 -1.487 3.350
C -0.068 0.425 -0.507

Structure: C[Si](C)(C)c1cccc(CC(F)F)c1

41
C14H19ClN4S3
C 0.970 -0.489 -2.957
H 2.362 2.386 -3.891
C 3.425 0.221 -2.891
S -1.202 1.708 -0.285
H -1.443 -0.036 3.685
C 0.009 -2.043 2.507
H 0.195 -0.228 -0.277
H 0.450 -4.170 2.199
Cl 3.863 -0.921 -1.602
S 2.160 -2.694 1.288
H 4.088 1.078 -2.796
C 1.966 0.669 -2.865
C 0.019 0.566 -1.002
C -2.254 0.555 0.504
H -0.859 2.325 4.105
H 3.616 -0.273 -3.840
C -1.194 0.622 2.855
H -0.800 0.772 -2.976
C 0.716 -3.133 2.085
H 0.879 -0.797 -3.998
N -3.082 -0.709 2.159
C -1.468 2.063 3.243
N 1.822 1.538 -4.017
H 0.543 1.189 1.929
H -1.070 -0.816 -2.252
N -2.136 0.173 1.807
C 1.848 -1.027 1.511
H -2.519 2.184 3.494
H -3.722 -0.061 -1.012
H -1.223 2.733 2.421
C -3.816 -0.900 1.062
H -4.648 -1.582 1.093
H 2.528 -0.286 1.124
C -3.343 -0.131 -0.008
N 0.186 0.453 2.518
H -0.949 -2.112 2.999
H 0.857 1.831 -4.109
C 0.667 -0.818 2.179
S 1.559 1.499 -1.252
H 1.346 -1.329 -2.373
C -0.346 -0.009 -2.362

Structure: C[C@H](Nc1ccsc1)n1nccc1S[C@H]1CC[C@](N)(CCl)S1

41
C14H19ClN4S3
C 1.351 1.318 -4.017
S -0.194 -1.096 -1.055
Cl 3.594 -4.302 1.539
H 1.302 -0.694 1.452
H 2.129 1.251 -2.004
S 0.089 2.136 -4.831
C -0.153 2.013 -0.046
H -1.268 -2.040 2.402
C 0.768 -1.373 2.121
H -1.140 3.344 1.317
N -2.516 2.014 -0.537
C 2.860 -2.690 1.761
C -0.325 2.623 1.329
C 0.367 2.558 -2.326
H -1.660 -2.603 0.107
H 0.126 -3.673 3.332
H 0.623 1.250 -0.043
C -0.687 -1.452 1.689
C -1.495 0.070 -1.010
H -0.495 3.766 -0.982
N 0.208 3.037 -1.005
N -1.376 1.311 -0.453
C -3.390 1.193 -1.117
C -0.423 2.903 -3.389
C -2.806 -0.039 -1.439
C 1.363 -2.778 1.994
H -4.400 1.527 -1.284
H 2.007 0.659 -4.559
H -0.561 1.853 2.061
N 1.119 -3.537 3.197
H 3.072 -2.120 0.862
H 0.889 -1.025 3.145
H 0.596 3.123 1.617
H -1.285 3.550 -3.381
H -3.251 -0.890 -1.924
S 0.543 -3.487 0.471
H 3.341 -2.243 2.628
H 1.534 -4.458 3.114
C 1.394 1.639 -2.692
H -1.158 -0.471 1.612
C -0.692 -2.168 0.345

Structure: C[C@H](Nc1ccsc1)n1nccc1S[C@@H]1CC[C@](N)(CCl)S1

52
C17H30N4O
C -1.166 3.449 2.284
H 1.210 -5.594 0.466
H -4.510 3.430 1.396
H 1.667 2.644 0.756
H -1.239 4.223 3.053
H 3.722 -4.055 -1.973
H 0.177 3.606 -0.911
H -1.139 2.545 -0.405
H -2.496 1.995 1.408
C -0.130 2.431 2.742
C 1.758 -3.162 -1.753
H 0.581 -6.721 -0.719
H 0.211 4.714 1.257
H -0.273 -0.200 0.177
H 3.005 -6.284 -1.059
H -0.414 -4.848 -2.012
N -1.691 5.092 0.557
C 1.095 1.108 -0.571
H -1.360 5.573 -0.269
C 0.527 -3.305 -0.869
H -0.964 -4.775 -0.338
H 2.568 -1.428 -0.749
H -3.665 5.300 -0.037
N 0.476 -0.087 -0.489
H -0.501 1.891 3.614
H 2.060 -5.802 -2.454
H 1.445 -3.406 -2.777
C 2.015 -1.664 -1.660
N 0.154 1.459 1.687
H 0.806 0.771 2.044
O 1.873 1.397 -1.470
C -0.087 -4.680 -0.980
C -2.552 2.835 2.102
C 0.978 -5.713 -0.596
N -0.330 -2.173 -1.237
H 0.782 2.968 3.044
H 0.842 -3.151 0.172
H -2.894 2.430 3.058
H -3.661 4.667 2.325
H -2.986 3.738 -0.489
C 0.587 -1.069 -1.554
C -3.003 4.503 0.300
C 2.839 -4.141 -1.337
C -0.270 3.103 -0.052
H 3.156 -3.916 -0.314
C -0.682 4.134 1.003
C 2.267 -5.561 -1.407
H 2.563 -1.245 -2.500
H -0.853 -2.417 -2.068
C -3.533 3.879 1.580
H 0.299 -0.594 -2.494
C 0.739 2.106 0.517

Structure: O=C(N[C@H]1C[C@H]2CCCC[C@@H]2N1)[C@H]1C[C@H]2NCCC[C@H]2CN1